Electron affinities of radicals (computed, gas phase, 298.15 K, ±0.5 kcal/mol)

radical: anion, electron affinity (kcal/mol)
N[C]1C(=O)NC1CF: N[C-]1C(=O)NC1CF, 33.4
[NH]C1C(=O)NC1CF: [NH-]C1C(=O)NC1CF, 36.5
C=CC(COC)[N]C=Cc1ccncc1: C=CC(COC)[N-]C=Cc1ccncc1, 49.7
C#CC=CC=C[S]: C#CC=CC=C[S-], 57.8
[C]#CC=CC=CS: [C-]#CC=CC=CS, 71.0